Relaxed molecules, calculated positions (Å). Atoms in no particular order

| atom | x (Å) | y (Å) | z (Å) |
| --- | --- | --- | --- |
| H1 | 3.449 | 1.409 | -0.660 |
| C2 | -2.925 | 1.748 | 2.130 |
| C3 | 1.535 | -1.339 | -1.339 |
| C4 | 0.606 | -2.113 | -1.371 |
| C5 | -2.018 | 0.883 | 1.295 |
| H6 | -0.471 | 2.267 | 1.397 |
| O7 | -2.372 | -0.205 | 0.858 |
| C8 | -0.583 | -2.952 | -1.333 |
| C9 | 0.144 | 0.613 | 0.269 |
| C10 | 2.560 | 0.793 | -0.623 |
| O11 | 1.574 | 2.459 | 0.665 |
| O12 | 3.741 | -0.723 | -1.922 |
| H13 | 3.620 | -1.584 | -2.331 |
| C14 | 1.449 | 1.365 | 0.136 |
| C15 | 2.595 | -0.391 | -1.271 |
| H16 | 0.324 | -0.363 | 0.725 |
| H17 | -0.967 | -3.122 | -2.337 |
| H18 | -3.223 | 1.187 | 3.013 |
| N19 | -0.782 | 1.374 | 1.054 |
| H20 | -2.458 | 2.681 | 2.436 |
| H21 | -1.351 | -2.450 | -0.742 |
| H22 | -0.267 | 0.408 | -0.721 |
| H23 | -0.361 | -3.914 | -0.878 |
| H24 | -3.824 | 1.965 | 1.556 |

SMILES: CC#C/C(O)=C\C(=O)CNC(C)=O

| atom | x (Å) | y (Å) | z (Å) |
| --- | --- | --- | --- |
| H1 | 2.495 | -3.436 | 1.847 |
| C2 | -0.756 | 0.466 | -0.588 |
| O3 | 1.682 | -2.916 | 1.873 |
| H4 | -1.574 | 2.403 | -0.128 |
| H5 | 2.001 | 1.190 | -1.088 |
| F6 | -3.080 | 1.305 | -1.942 |
| O7 | 2.608 | -2.141 | -0.014 |
| C8 | -0.735 | 1.726 | -0.159 |
| H9 | 0.807 | -0.786 | -1.365 |
| H10 | 0.637 | 2.128 | 1.441 |
| H11 | 2.295 | 0.616 | 0.542 |
| C12 | 0.462 | -1.286 | 0.683 |
| C13 | 0.640 | 2.065 | 0.350 |
| C14 | 1.513 | 0.899 | -0.159 |
| C15 | 0.544 | -0.263 | -0.446 |
| F16 | -3.845 | -0.679 | -1.618 |
| F17 | -3.480 | 0.624 | 0.053 |
| H18 | 0.304 | -0.795 | 1.645 |
| H19 | -0.384 | -1.961 | 0.539 |
| H20 | 0.993 | 3.027 | -0.019 |
| C21 | -3.030 | 0.243 | -1.141 |
| C22 | 1.700 | -2.132 | 0.775 |
| O23 | -1.797 | -0.299 | -1.080 |

SMILES: O=C(O)C[C@@H]1CCC=C1OC(F)(F)F

| atom | x (Å) | y (Å) | z (Å) |
| --- | --- | --- | --- |
| H1 | 1.576 | 0.622 | -0.254 |
| H2 | -1.828 | 0.519 | 0.139 |
| P3 | -0.801 | 1.429 | -0.194 |
| H4 | -0.480 | -1.432 | 0.754 |
| C5 | 0.580 | 0.265 | -0.027 |
| C6 | 0.448 | -0.956 | 0.474 |
| H7 | -1.006 | 1.299 | -1.587 |
| F8 | 1.510 | -1.746 | 0.694 |

SMILES: F/C=C/P